Heats of reaction (computed, gas phase, 298.15 K, machine-learned potential, ±0.6 kcal/mol):

| reaction | type | heat of reaction (kcal/mol) |
| --- | --- | --- |
| N#Cc1c[nH]c(C=O)n1 + methane, C -> hydrogen cyanide, C#N + Cc1c[nH]c(C=O)n1 | exchange of groups with methane | 5.0 |
| N#Cc1c[nH]c(C=O)n1 + methane, C -> formaldehyde, C=O + Cc1nc(C#N)c[nH]1 | exchange of groups with methane | 10.2 |
| N#Cc1c[nH]c(CO)n1 + nitric acid, O[N+](=O)[O-] -> N#Cc1nc(CO)[nH]c1[N+](=O)[O-] + water, O | nitration of the aromatic ring with nitric acid | -23.2 |
| N#Cc1c[nH]c(CO)n1 + water, O -> NC(=O)c1c[nH]c(CO)n1 | addition of water to the C≡N bond | -22.4 |
| N#Cc1c[nH]c(Cc2ccccc2)n1 + water, O -> NC(=O)c1c[nH]c(Cc2ccccc2)n1 | addition of water to the C≡N bond | -22.6 |
| N#Cc1c[nH]c(Cc2ccccc2)n1 + nitric acid, O[N+](=O)[O-] -> N#Cc1c[nH]c(Cc2cccc([N+](=O)[O-])c2)n1 + water, O | nitration of the aromatic ring with nitric acid | -29.3 |
| N#Cc1c[nH]c(Cl)n1 + water, O -> NC(=O)c1c[nH]c(Cl)n1 | addition of water to the C≡N bond | -23.9 |
| N#Cc1c[nH]c(Cl)n1 + chlorine, ClCl -> N#Cc1nc(Cl)[nH]c1Cl + hydrogen chloride, Cl | chlorination of the aromatic ring | -24.3 |
| N#Cc1c[nH]c(F)n1 + water, O -> NC(=O)c1c[nH]c(F)n1 | addition of water to the C≡N bond | -23.9 |
| N#Cc1c[nH]c(F)n1 + chlorine, ClCl -> N#Cc1nc(F)[nH]c1Cl + hydrogen chloride, Cl | chlorination of the aromatic ring | -24.1 |
| N#Cc1c[nH]c(N)n1 + nitric acid, O[N+](=O)[O-] -> N#Cc1nc(N)[nH]c1[N+](=O)[O-] + water, O | nitration of the aromatic ring with nitric acid | -24.6 |
| N#Cc1c[nH]c(N)n1 + water, O -> NC(=O)c1c[nH]c(N)n1 | addition of water to the C≡N bond | -22.5 |